Computed conformers of COC[C@H]1N[C@H]1N(C)C (isolated molecules, atoms numbered as in the SMILES, hydrogens last, from a machine-learned potential, ±0.004 eV)

| conformer | shape | energy above the lowest (eV) |
| --- | --- | --- |
| 1 | C1-O2-C3-C4 180°; O2-C3-C4-N5 -160°; N5-C6-N7-C8 160° | 0.000 |
| 2 | C1-O2-C3-C4 -178°; O2-C3-C4-N5 -165°; N5-C6-N7-C8 -81° | 0.042 |
| 3 | C1-O2-C3-C4 -75°; O2-C3-C4-N5 92°; N5-C6-N7-C8 163° | 0.061 |
| 4 | C1-O2-C3-C4 -179°; O2-C3-C4-N5 73°; N5-C6-N7-C8 -80° | 0.088 |
| 5 | C1-O2-C3-C4 -79°; O2-C3-C4-N5 -163°; N5-C6-N7-C8 -81° | 0.094 |